## Geometry and vibrations, computed (isolated molecules, Å, at the energy minimum)

### CS(=O)(=O)/C=C/OCc1ccccc1, C10H12O3S

26
CS(=O)(=O)/C=C/OCc1ccccc1 C10H12O3S
H 1.3645 2.1877 -0.4583
C 2.2574 -0.3613 -0.1551
H 1.3458 -1.0970 2.2816
O -1.8670 -3.1539 -1.5897
H 2.1503 -1.4265 0.0625
H 0.0729 0.2582 3.9063
C 0.3592 2.5299 1.4095
H 0.0779 3.5431 1.1598
O 1.9194 -0.1200 -1.5211
H -0.1229 -1.4676 -0.1780
C -2.8933 -0.7869 -1.4400
H -2.9390 -0.8828 -0.3586
O -1.4595 -1.5610 -3.4571
H 3.3116 -0.1002 -0.0924
H 0.5872 -0.4052 -3.0006
C 1.0853 1.7710 0.4998
C -0.1836 -1.2423 -1.2309
H -3.8136 -1.1523 -1.8902
C 1.4462 0.4616 0.8107
C 1.0765 -0.0760 2.0403
S -1.6012 -1.8241 -2.0537
C -0.0050 1.9900 2.6394
C 0.7414 -0.5906 -1.9467
H -0.5705 2.5816 3.3450
C 0.3570 0.6858 2.9553
H -2.6973 0.2387 -1.7379

Frequencies (harmonic, cm-1): 29, 33, 38, 97, 138, 169, 191, 220, 276, 308, 317, 342, 391, 408, 419, 471, 504, 520, 568, 626, 635, 709, 748, 764, 794, 824, 864, 882, 926, 973, 980, 988, 993, 1002, 1010, 1018, 1040, 1050, 1106, 1169, 1175, 1198, 1216, 1234, 1263, 1301, 1332, 1352, 1354, 1358, 1375, 1405, 1461, 1462, 1489, 1504, 1534, 1635, 1655, 1670, 3043, 3060, 3114, 3165, 3167, 3176, 3183, 3192, 3200, 3210, 3212, 3229
Zero-point energy: 129.3 kcal/mol
Entropy at 298.15 K (vibrations below 60 cm^-1 counted as 60): 482.0 J/(mol K)
Rotational constants (GHz): 1.061, 0.347, 0.311

### CS(=O)(=O)/C=C\OCc1ccccc1, C10H12O3S

26
CS(=O)(=O)/C=C\OCc1ccccc1 C10H12O3S
C 2.8732 -2.0625 -1.3890
H 0.6581 -0.8761 0.8943
C -0.7861 1.4215 -0.2856
C 1.0471 -1.2118 -0.0584
H 2.9881 -1.6689 0.7187
C 0.7554 -1.5759 -2.4240
C -2.4106 1.7007 2.6218
C 0.2389 -1.1752 -1.1941
H 0.1330 -1.5328 -3.3093
H -1.5323 -0.3098 -2.0498
H -2.9001 2.6417 2.3886
H 2.4620 -2.3329 -3.4796
H -2.7581 0.8955 1.9809
O -0.0611 0.6200 2.6652
C -0.4882 2.2752 0.6979
C 2.0676 -2.0251 -2.5216
H -0.5776 1.6654 -1.3231
H 3.8969 -2.4006 -1.4638
O -1.3865 0.2419 -0.0600
H -0.0695 3.2461 0.4892
C 2.3620 -1.6522 -0.1619
O -0.2486 3.0529 3.1203
H -2.5478 1.4465 3.6707
C -1.1938 -0.7251 -1.0967
S -0.6710 1.8903 2.3961
H -1.8510 -1.5488 -0.8269

Frequencies (harmonic, cm-1): 33, 43, 50, 73, 114, 180, 216, 224, 240, 285, 320, 346, 392, 410, 426, 469, 499, 543, 602, 625, 673, 710, 724, 745, 756, 818, 832, 869, 933, 952, 977, 982, 997, 1003, 1015, 1021, 1046, 1054, 1109, 1129, 1168, 1175, 1205, 1234, 1241, 1308, 1332, 1350, 1364, 1370, 1388, 1412, 1459, 1468, 1489, 1503, 1536, 1634, 1655, 1680, 3032, 3060, 3113, 3144, 3166, 3166, 3179, 3183, 3190, 3200, 3209, 3240
Zero-point energy: 129.1 kcal/mol
Entropy at 298.15 K (vibrations below 60 cm^-1 counted as 60): 484.8 J/(mol K)
Rotational constants (GHz): 1.432, 0.325, 0.292

### CS(=O)(=O)CO/C=C/C#N, C5H7NO3S

17
CS(=O)(=O)CO/C=C/C#N C5H7NO3S
H 1.5711 2.3718 1.6756
H 0.3352 3.0591 0.5837
O 1.9261 -0.0531 0.3065
C -1.3433 -3.4270 0.6486
C -0.0192 0.7022 -1.2563
H 0.3789 0.1217 -2.0912
N -1.1714 -4.5577 0.8337
O -0.9769 0.0031 -0.5056
S 1.4179 1.1530 -0.2771
H -2.4673 -1.5974 0.8626
H 0.1804 -1.7179 -0.7192
O 2.2373 1.9637 -1.1255
C -1.5820 -2.0408 0.4325
C -0.7260 -1.3130 -0.2902
H -0.4829 1.6138 -1.6226
C 0.7406 2.1465 1.0108
H -0.0186 1.5718 1.5337

Frequencies (harmonic, cm-1): 39, 54, 84, 133, 175, 196, 227, 253, 310, 339, 357, 451, 490, 502, 546, 559, 698, 794, 818, 938, 941, 972, 997, 1019, 1072, 1176, 1200, 1291, 1305, 1337, 1356, 1359, 1391, 1458, 1463, 1470, 1703, 2280, 3059, 3064, 3154, 3171, 3180, 3203, 3214
Zero-point energy: 76.9 kcal/mol
Entropy at 298.15 K (vibrations below 60 cm^-1 counted as 60): 434.6 J/(mol K)
Rotational constants (GHz): 2.895, 0.522, 0.502

### CS(=O)(=O)CO/C=C\C#N, C5H7NO3S

17
CS(=O)(=O)CO/C=C\C#N C5H7NO3S
S -0.4511 -1.5001 0.9229
O 0.4470 0.1119 -0.9858
H -2.4392 -0.6932 1.7740
H -2.6159 -1.1744 0.0619
C -1.9912 -0.6564 0.7838
C 0.5515 2.8869 -1.0153
H -1.8032 0.3725 0.4884
O -0.6804 -2.9073 1.0490
C 1.4807 0.7512 -0.3895
H 2.2238 0.1349 0.0974
N -0.2776 3.5449 -1.4865
C 1.5666 2.0845 -0.4203
H 2.4155 2.5724 0.0289
H -0.3441 -1.6895 -1.4458
C 0.3007 -1.2515 -0.6895
H 1.2519 -1.7868 -0.6451
O 0.3649 -0.7999 1.8716

Frequencies (harmonic, cm-1): 22, 48, 100, 115, 184, 202, 246, 302, 322, 340, 363, 446, 466, 528, 577, 698, 736, 749, 796, 912, 932, 949, 974, 1002, 1068, 1165, 1185, 1237, 1312, 1337, 1358, 1387, 1422, 1458, 1464, 1472, 1696, 2278, 3055, 3062, 3156, 3170, 3178, 3203, 3242
Zero-point energy: 77.1 kcal/mol
Entropy at 298.15 K (vibrations below 60 cm^-1 counted as 60): 429.6 J/(mol K)
Rotational constants (GHz): 2.577, 0.627, 0.592

### CS(=O)(=O)CO/C=C/C(F)(F)F, C5H7F3O3S

19
CS(=O)(=O)CO/C=C/C(F)(F)F C5H7F3O3S
H 0.8123 -1.8569 -3.0279
C -1.3319 -1.0842 -0.0758
O -1.0495 0.2883 -0.0540
F 2.1769 3.0499 1.4834
C 1.1056 2.4596 2.0314
C 0.1582 1.9834 0.9943
O 1.1919 -1.7328 -0.2406
H -1.4162 -1.5229 0.9208
F 1.5526 1.4738 2.8153
O -0.5316 -3.3803 -0.9664
C 0.0023 -1.3439 -2.5150
H 0.2130 -0.2811 -2.4360
F 0.5378 3.3751 2.8310
C -0.1690 0.7002 0.8998
H -0.2414 2.7300 0.3256
H -0.9444 -1.5322 -3.0130
H 0.2382 -0.0632 1.5475
S -0.0467 -2.0351 -0.8948
H -2.2582 -1.2276 -0.6255

Frequencies (harmonic, cm-1): 24, 36, 53, 86, 136, 177, 197, 229, 247, 296, 338, 339, 418, 427, 451, 486, 534, 585, 593, 696, 698, 795, 835, 890, 942, 951, 972, 997, 1049, 1157, 1174, 1182, 1199, 1282, 1303, 1337, 1355, 1359, 1382, 1393, 1458, 1464, 1470, 1745, 3057, 3064, 3151, 3171, 3179, 3212, 3225
Zero-point energy: 81.2 kcal/mol
Entropy at 298.15 K (vibrations below 60 cm^-1 counted as 60): 470.3 J/(mol K)
Rotational constants (GHz): 2.032, 0.325, 0.318

### CS(=O)(=O)CO/C=C/C(N)=O, C5H9NO4S

20
CS(=O)(=O)CO/C=C/C(N)=O C5H9NO4S
C -0.3001 1.0657 -1.0774
H -0.1118 1.9057 -4.2650
C 0.0197 -2.4289 1.9595
H -0.9151 -2.3605 1.4110
H 0.7422 0.8151 -0.9558
C -1.2148 0.8349 -0.1356
O 2.3115 -1.1856 2.1527
H -2.2613 1.0262 -0.3215
N 0.1893 1.6746 -3.3358
H 0.2190 0.4248 2.7140
S 1.1423 -1.2274 1.3259
H 1.0518 1.1757 -3.2265
O -1.9208 1.9662 -2.5756
H 0.4942 -3.3928 1.7910
C -0.7765 1.6010 -2.3754
O 1.2618 -1.4285 -0.0880
H -0.1254 -2.2567 3.0221
H 0.9276 1.1058 1.2232
O -1.0190 0.3609 1.1241
C 0.2854 0.3238 1.6331

Frequencies (harmonic, cm-1): 34, 49, 66, 134, 165, 170, 186, 214, 286, 319, 327, 340, 398, 444, 456, 519, 552, 569, 651, 698, 740, 796, 841, 937, 966, 971, 984, 995, 1019, 1098, 1172, 1203, 1282, 1286, 1338, 1347, 1358, 1384, 1412, 1457, 1464, 1470, 1631, 1688, 1763, 3059, 3065, 3141, 3172, 3181, 3220, 3225, 3601, 3736
Zero-point energy: 95.2 kcal/mol
Entropy at 298.15 K (vibrations below 60 cm^-1 counted as 60): 458.4 J/(mol K)
Rotational constants (GHz): 2.130, 0.470, 0.427